Reaction energies, computed (isolated molecules, 298.15 K, ±4 kJ/mol)

reaction,heat of reaction (kJ/mol)
CS(=O)(=O)CC(=O)C(Cl)CCc1ccccc1 → CS(=O)(=O)CC(=O)C=CCc1ccccc1 + hydrogen chloride (Cl),48
COC(O)(C=CCc1ccccc1)CS(C)(=O)=O → CS(=O)(=O)CC(=O)C=CCc1ccccc1 + methanol (CO),43